**Calculated conformers (gas phase, atoms numbered as in the SMILES, hydrogens last, from a machine-learned potential, ±0.1 kcal/mol)**

**OCC[C@]1(B(O)O)CN[C@@H]2C[C@](F)(CSc3nn[nH]n3)C[C@@H]21**

conformer	shape	ΔE (kcal/mol)
1	H23-O1-C2-C3 169°; O1-C2-C3-C4 -99°; C2-C3-C4-B5 48°; C3-C4-B5-O6 19°; C4-B5-O6-H28 -15°; hydrogen bond O6-H···O1 1.87 Å; hydrogen bond O7-H···N9 1.87 Å	0.00
2	H23-O1-C2-C3 163°; O1-C2-C3-C4 -58°; C2-C3-C4-B5 65°; C3-C4-B5-O6 -129°; C4-B5-O6-H28 -179°	3.46
3	H23-O1-C2-C3 -56°; O1-C2-C3-C4 -56°; C2-C3-C4-B5 62°; C3-C4-B5-O6 -136°; C4-B5-O6-H28 -180°	5.88
4	H23-O1-C2-C3 -60°; O1-C2-C3-C4 -179°; C2-C3-C4-B5 -64°; C3-C4-B5-O6 144°; C4-B5-O6-H28 178°	5.89
5	H23-O1-C2-C3 -173°; O1-C2-C3-C4 70°; C2-C3-C4-B5 61°; C3-C4-B5-O6 -77°; C4-B5-O6-H28 -177°	7.24

**OCCC1(C#CC2CCC2)CCCC1**

conformer	shape	ΔE (kcal/mol)
1	H15-O1-C2-C3 54°; O1-C2-C3-C4 -78°; C2-C3-C4-C5 55°	0.00
2	H15-O1-C2-C3 -51°; O1-C2-C3-C4 76°; C2-C3-C4-C5 -59°	0.02
3	H15-O1-C2-C3 -177°; O1-C2-C3-C4 69°; C2-C3-C4-C5 55°	1.37
4	H15-O1-C2-C3 62°; O1-C2-C3-C4 176°; C2-C3-C4-C5 -60°	1.52
5	H15-O1-C2-C3 -178°; O1-C2-C3-C4 81°; C2-C3-C4-C5 63°	2.18

**OCC[C@]1([C@@H](Cl)c2ccccc2)COCc2ccccc21**

conformer	shape	ΔE (kcal/mol)
1	H22-O1-C2-C3 76°; O1-C2-C3-C4 -73°; C2-C3-C4-C5 176°; C3-C4-C5-Cl6 51°; C4-C5-C7-C8 -69°; hydrogen bond O1-H···O14 1.91 Å	0.00
2	H22-O1-C2-C3 -65°; O1-C2-C3-C4 -77°; C2-C3-C4-C5 -179°; C3-C4-C5-Cl6 -59°; C4-C5-C7-C8 95°	0.57
3	H22-O1-C2-C3 64°; O1-C2-C3-C4 171°; C2-C3-C4-C5 -179°; C3-C4-C5-Cl6 -59°; C4-C5-C7-C8 -81°	0.73
4	H22-O1-C2-C3 177°; O1-C2-C3-C4 175°; C2-C3-C4-C5 -178°; C3-C4-C5-Cl6 174°; C4-C5-C7-C8 98°	1.62
5	H22-O1-C2-C3 77°; O1-C2-C3-C4 -88°; C2-C3-C4-C5 73°; C3-C4-C5-Cl6 -69°; C4-C5-C7-C8 -75°	1.81

**OCC[C@]1(C(F)(F)F)CC[C@H]2NC[C@H]3OCC[C@@H]3[C@@H]2C1**

conformer	shape	ΔE (kcal/mol)
1	H21-O1-C2-C3 -173°; O1-C2-C3-C4 -170°; C2-C3-C4-C5 -57°; C3-C4-C5-F6 73°	0.00
2	H21-O1-C2-C3 178°; O1-C2-C3-C4 -66°; C2-C3-C4-C5 -54°; C3-C4-C5-F6 -45°	0.10
3	H21-O1-C2-C3 173°; O1-C2-C3-C4 167°; C2-C3-C4-C5 59°; C3-C4-C5-F6 53°	0.40
4	H21-O1-C2-C3 64°; O1-C2-C3-C4 -176°; C2-C3-C4-C5 -58°; C3-C4-C5-F6 -166°	0.59
5	H21-O1-C2-C3 -72°; O1-C2-C3-C4 -57°; C2-C3-C4-C5 -156°; C3-C4-C5-F6 -171°	0.82